## Tautomeric equilibria, calculated (isolated molecules, 298.15 K, ±0.016 eV)

tautomer A	tautomer B	ΔH (A to B) (eV)	ΔG (A to B) (eV)
CS(=O)C=CCC=N	CS(=O)C=CC=CN	-0.222	-0.210